## Bonds broken and formed, calculated (isolated molecules, 298.15 K, bond dissociation enthalpies in kJ/mol, machine-learned potential, ±2 kJ/mol)

CCCC=CCOC(C)=O + ClCl → CC(=O)OCl + CCCC=CCCl
Broken: O-C in CCCC=CCOC(C)=O 309.1, Cl-Cl in ClCl 242.0
Formed: O-Cl in CC(=O)OCl 196.7, C-Cl in CCCC=CCCl 292.6
ΔH = 551.1 - 489.3 = 61.8 kJ/mol

CCCC=CCOOC + C → CC=CCOOC + CCC
Broken: C-C in CCCC=CCOOC 426.9, C-H in C 438.0
Formed: C-C in CC=CCOOC 428.4, C-H in CCC 424.1
ΔH = 864.9 - 852.5 = 12.4 kJ/mol

CCCC=CCOS(C)(=O)=O + Br → CCCBr + C=CCOS(C)(=O)=O
Broken: C-C in CCCC=CCOS(C)(=O)=O 426.0, Br-H in Br 364.7
Formed: C-Br in CCCBr 298.8, C-H in C=CCOS(C)(=O)=O 466.5
ΔH = 790.7 - 765.3 = 25.4 kJ/mol

CCCC=CCS + F → FCC=CCS + CC
Broken: C-C in CCCC=CCS 309.4, F-H in F 570.3
Formed: C-F in FCC=CCS 405.3, C-H in CC 422.8
ΔH = 879.7 - 828.1 = 51.6 kJ/mol

CCCC=CCS(C)(=O)=O + CCl → CS(C)(=O)=O + CCCC=CCCl
Broken: S-C in CCCC=CCS(C)(=O)=O 245.8, C-Cl in CCl 349.7
Formed: S-C in CS(C)(=O)=O 302.3, C-Cl in CCCC=CCCl 292.6
ΔH = 595.5 - 594.9 = 0.6 kJ/mol